Computed bond strengths (isolated molecules, 298.15 K, from a machine-learned potential, ±2 kJ/mol):

Nc1ccc(C=O)nn1

bond: radicals formed, bond dissociation enthalpy (kJ/mol)
C-H: Nc1c[c]c(C=O)nn1 + [H], 476
C-H: Nc1[c]cc(C=O)nn1 + [H], 465
C-N: [NH2] + O=Cc1cc[c]nn1, 454
N-H: [NH]c1ccc(C=O)nn1 + [H], 410
C-C: Nc1cc[c]nn1 + [CH]=O, 407
C-H: Nc1ccc([C]=O)nn1 + [H], 392

Nc1ccc(CO)nn1

C-H: Nc1c[c]c(CO)nn1 + [H], 466
C-H: Nc1[c]cc(CO)nn1 + [H], 465
C-N: [NH2] + OCc1cc[c]nn1, 446
O-H: Nc1ccc(C[O])nn1 + [H], 445
C-C: Nc1cc[c]nn1 + [CH2]O, 416
N-H: [NH]c1ccc(CO)nn1 + [H], 403
C-O: [CH2]c1ccc(N)nn1 + [OH], 352
C-H: Nc1ccc([CH]O)nn1 + [H], 336

Nc1ccc(Cc2ccccc2)nn1

C-H: Nc1ccc(Cc2cc[c]cc2)nn1 + [H], 472
C-H: Nc1ccc(Cc2c[c]ccc2)nn1 + [H], 471
C-H: Nc1ccc(Cc2[c]cccc2)nn1 + [H], 471
C-H: Nc1c[c]c(Cc2ccccc2)nn1 + [H], 466
C-H: Nc1[c]cc(Cc2ccccc2)nn1 + [H], 462
C-N: [NH2] + [c]1ccc(Cc2ccccc2)nn1, 442
N-H: [NH]c1ccc(Cc2ccccc2)nn1 + [H], 399
C-C: [CH2]c1ccc(N)nn1 + [c]1ccccc1, 385
C-C: Nc1cc[c]nn1 + [CH2]c1ccccc1, 375
C-H: Nc1ccc([CH]c2ccccc2)nn1 + [H], 344

Nc1ccc(Cl)nn1

C-H: Nc1c[c]c(Cl)nn1 + [H], 472
C-H: Nc1[c]cc(Cl)nn1 + [H], 465
C-N: [NH2] + Clc1cc[c]nn1, 447
N-H: [NH]c1ccc(Cl)nn1 + [H], 402
C-Cl: Nc1cc[c]nn1 + [Cl], 390

Nc1ccc(F)nn1

C-F: Nc1cc[c]nn1 + [F], 524
C-H: Nc1c[c]c(F)nn1 + [H], 473
C-H: Nc1[c]cc(F)nn1 + [H], 466
C-N: [NH2] + Fc1cc[c]nn1, 445
N-H: [NH]c1ccc(F)nn1 + [H], 401

Nc1ccc(N)nn1

C-H: Nc1[c]cc(N)nn1 + [H], 463
C-N: [NH2] + Nc1cc[c]nn1, 437
N-H: [NH]c1ccc(N)nn1 + [H], 381